One bond to hydrogen stretched or pressed: calculated positions (Å) and forces (kcal/mol/Å, ±0.2); atoms in the order of the SMILES, hydrogens last

molecule,bond,relaxed length (Å),length (Å),"force on H, away from its neighbour (kcal/mol/Å)",energy above the relaxed shape (kcal/mol)
C=C[C@H](CC#N)S/C=C/C,C9–H18,1.085,0.955,151.0,8.6
CN(C)CC(=O)CCc1ccccc1,C3–H19,1.088,1.197,-60.8,3.6
C#CC[C@H](O)CC(=O)C[N+](=O)[O-],C9–H20,1.086,0.999,88.6,3.6
CC(C)(C)[C@H](O)[C@H](O)C=O,C4–H18,1.090,1.417,-102.7,22.8
Nc1ccnc(-c2cccs2)n1,C9–H18,1.079,1.295,-98.1,13.0
FC(F)(F)OC1=C[C@H]1OC(F)(F)F,C8–H15,1.083,1.408,-105.4,23.3

## C=C[C@H](CC#N)S/C=C/C

21
positions, forces
C 1.916 0.480 -1.509 0.6 -0.1 0.2
C 1.937 -0.587 -0.712 0.3 -0.3 0.2
C 0.782 -1.499 -0.434 0.3 0.4 -0.4
C -0.440 -1.297 -1.329 -0.2 -1.0 -0.3
C -0.156 -1.586 -2.737 0.0 0.1 0.0
N 0.072 -1.833 -3.843 -0.1 0.1 0.5
S 0.298 -1.384 1.324 -0.4 -0.5 0.5
C -0.192 0.298 1.410 2.3 3.7 -1.3
C -1.327 0.678 2.002 92.1 101.3 -48.7
C -1.708 2.106 2.221 1.2 1.5 -1.1
H 2.800 1.088 -1.634 -0.3 -0.1 0.0
H 1.041 0.769 -2.073 -0.3 0.2 -0.3
H 2.845 -0.835 -0.175 -0.2 0.2 -0.1
H 1.119 -2.534 -0.522 -0.1 0.1 0.1
H -1.239 -1.957 -0.996 0.2 0.2 -0.1
H -0.810 -0.275 -1.241 0.0 0.3 0.0
H 0.515 1.027 1.027 0.0 -0.7 -0.1
H -1.926 0.007 2.323 -95.2 -105.7 50.7
H -2.685 2.317 1.784 0.4 0.0 0.1
H -1.781 2.329 3.287 0.1 -0.1 -0.3
H -0.978 2.781 1.780 -0.4 0.3 0.3

## CN(C)CC(=O)CCc1ccccc1

31
positions, forces
C -1.491 -0.103 -1.109 0.1 -0.6 -0.1
N -2.129 0.334 0.124 -0.5 1.9 -2.1
C -3.515 0.685 -0.123 -1.5 39.2 -36.3
C -2.040 -0.704 1.136 -1.0 0.0 -0.6
C -0.611 -0.933 1.598 0.6 -0.1 0.1
O -0.149 -2.051 1.660 -0.3 0.1 -0.1
C 0.178 0.285 2.029 0.4 0.3 -0.6
C 1.681 0.127 1.793 -0.2 0.1 0.6
C 1.997 0.105 0.322 0.0 0.1 -0.2
C 1.993 1.290 -0.416 -0.1 0.7 0.3
C 2.207 1.277 -1.789 -0.2 0.5 0.3
C 2.431 0.072 -2.446 0.5 -0.6 -0.9
C 2.446 -1.113 -1.721 -0.2 -0.3 0.2
C 2.229 -1.096 -0.347 0.1 -0.5 -0.1
H -1.539 0.698 -1.844 -0.1 0.1 0.1
H -0.442 -0.339 -0.933 0.2 -0.1 0.1
H -1.980 -0.996 -1.529 0.1 0.3 0.1
H -4.102 -0.167 -0.501 0.2 1.8 -1.7
H -3.565 1.563 -0.935 2.2 -44.6 41.2
H -3.977 1.038 0.797 0.1 1.8 -1.1
H -2.440 -1.670 0.795 0.1 0.0 0.2
H -2.618 -0.383 2.008 -0.1 0.0 0.4
H -0.215 1.161 1.514 -0.1 -0.1 0.1
H -0.027 0.418 3.096 -0.2 0.0 0.5
H 2.199 0.961 2.269 -0.1 -0.3 -0.2
H 2.025 -0.793 2.263 -0.2 0.2 -0.2
H 1.814 2.231 0.091 0.1 -0.2 -0.1
H 2.199 2.205 -2.344 0.1 0.0 0.0
H 2.597 0.058 -3.514 -0.1 0.1 0.2
H 2.621 -2.054 -2.225 0.0 0.2 0.1
H 2.220 -2.022 0.214 0.0 0.1 -0.1

## C#CC[C@H](O)CC(=O)C[N+](=O)[O-]

21
positions, forces
C -3.238 -0.864 2.574 0.1 0.0 -0.1
C -2.306 -1.205 1.889 0.0 0.1 -0.2
C -1.158 -1.516 1.041 -0.1 -0.2 -0.2
C -0.286 -0.278 0.845 -0.5 0.2 0.5
O -1.031 0.789 0.280 0.3 -0.1 0.1
C 0.855 -0.551 -0.120 0.2 -0.8 0.3
C 1.690 0.702 -0.249 2.3 0.3 0.8
O 2.456 1.048 0.618 -0.8 -0.4 -0.6
C 1.454 1.599 -1.451 76.7 -34.5 -3.5
N 1.550 0.823 -2.721 1.4 -0.1 0.2
O 0.828 1.150 -3.646 0.1 0.0 0.9
O 2.372 -0.083 -2.744 0.0 -0.5 -0.6
H -4.065 -0.597 3.183 -0.2 0.0 0.2
H -1.506 -1.867 0.068 0.0 0.1 0.1
H -0.565 -2.312 1.494 0.1 -0.1 0.0
H 0.128 0.026 1.811 0.1 0.0 0.0
H -1.798 0.942 0.841 0.1 0.1 -0.3
H 1.492 -1.342 0.272 0.0 0.3 -0.1
H 0.445 -0.866 -1.079 -0.1 0.0 -0.4
H 0.540 2.000 -1.416 -81.0 35.8 2.7
H 2.222 2.365 -1.496 1.3 -0.3 0.0

## CC(C)(C)[C@H](O)[C@H](O)C=O

24
positions, forces
C -1.411 0.272 1.218 -0.3 0.4 0.8
C -0.892 -0.215 -0.132 -7.4 -6.5 2.9
C -0.607 -1.717 -0.078 0.7 0.1 0.2
C -1.973 0.019 -1.191 -64.8 -44.6 18.7
C 0.332 0.611 -0.559 -1.0 1.1 -2.1
O 0.923 -0.004 -1.687 -0.4 0.2 -0.1
C 1.429 0.917 0.476 -0.8 0.5 1.1
O 2.352 1.771 -0.160 0.3 -0.5 -0.2
C 2.162 -0.286 1.015 0.6 -0.2 -0.3
O 3.348 -0.430 0.832 -0.3 0.2 0.1
H -0.736 0.018 2.036 0.6 0.1 0.1
H -1.560 1.354 1.221 -0.1 -0.2 0.0
H -2.373 -0.196 1.432 0.7 0.1 -0.7
H -1.539 -2.249 0.112 0.0 0.5 -0.1
H 0.085 -1.989 0.717 0.5 0.2 0.1
H -0.196 -2.066 -1.022 0.0 -0.2 0.0
H -2.261 1.070 -1.228 -6.0 -2.7 1.7
H -3.128 -0.744 -0.887 83.2 55.8 -22.7
H -1.615 -0.276 -2.177 -5.5 -4.2 1.1
H -0.041 1.606 -0.837 0.4 0.1 0.0
H 1.647 0.570 -1.955 0.3 0.0 0.0
H 0.974 1.427 1.333 0.2 0.0 -0.4
H 3.221 1.367 -0.026 -0.4 0.1 -0.2
H 1.591 -1.003 1.617 -0.2 -0.3 0.3

## Nc1ccnc(-c2cccs2)n1

19
positions, forces
N -0.989 1.514 -2.828 -0.1 -0.1 0.0
C -1.204 0.769 -1.704 -0.6 0.0 -0.1
C -2.486 0.318 -1.352 0.2 0.5 -0.9
C -2.584 -0.384 -0.173 -0.8 -0.3 0.7
N -1.536 -0.637 0.621 0.9 0.1 -0.3
C -0.365 -0.162 0.191 -0.2 -0.2 0.2
C 0.797 -0.424 1.036 -0.3 -0.7 1.1
C 2.095 -0.032 0.835 4.1 2.5 -2.6
C 2.960 -0.467 1.869 87.0 16.1 3.6
C 2.295 -1.180 2.830 4.6 0.3 1.3
S 0.626 -1.325 2.491 0.7 0.6 -0.8
N -0.145 0.526 -0.937 0.3 0.1 0.2
H -1.666 1.464 -3.565 0.3 0.1 0.2
H -0.028 1.608 -3.105 -0.1 0.0 -0.1
H -3.349 0.518 -1.970 0.2 -0.1 0.2
H -3.540 -0.764 0.164 0.3 0.1 -0.2
H 2.394 0.544 -0.026 -0.1 -0.1 0.1
H 4.231 -0.223 1.909 -96.3 -18.5 -3.1
H 2.704 -1.625 3.721 -0.1 -0.1 0.3

## FC(F)(F)OC1=C[C@H]1OC(F)(F)F

15
positions, forces
F 3.029 2.401 -1.316 -0.2 0.2 0.3
C 2.404 1.695 -0.403 1.2 -0.4 -0.2
F 3.276 0.918 0.224 -0.2 0.3 -0.2
F 1.865 2.509 0.491 -0.1 0.1 0.0
O 1.449 0.957 -1.051 -0.8 -1.0 1.5
C 0.745 0.128 -0.261 -2.2 -2.8 -9.7
C 0.483 -0.413 0.885 -4.7 -6.1 1.0
C -0.345 -0.815 -0.301 7.7 -78.4 -34.0
O -1.663 -0.264 -0.451 7.6 -6.0 -2.9
C -2.635 -0.998 0.103 -2.4 -4.7 0.2
F -2.466 -1.162 1.421 0.2 0.6 0.3
F -3.788 -0.387 -0.094 1.0 0.3 0.0
F -2.715 -2.226 -0.423 -1.3 1.7 0.4
H 0.643 -0.549 1.936 0.4 0.1 0.2
H -0.267 -2.092 -0.890 -6.1 96.1 42.9